Calculated bonds broken and formed (gas phase, 298.15 K, bond dissociation enthalpies in kJ/mol, ±2 kJ/mol):

OCC(CCCl)c1ccccc1 + Cl (hydrogen chloride) -> OCC(Cl)CCCl + c1ccccc1 (benzene)
Broken: C-C in OCC(CCCl)c1ccccc1 432, Cl-H in Cl (hydrogen chloride) 431
Formed: C-Cl in OCC(Cl)CCCl 364, C-H in c1ccccc1 (benzene) 471
ΔH = 863 - 835 = 28 kJ/mol